# Reaction thermochemistry (computed, gas phase, 298.15 K, from a machine-learned potential, ±0.7 kcal/mol)

reaction: ΔH (kcal/mol); ΔG (kcal/mol)
O=Cc1ccc(C(=O)O)cn1 + OO = O=C(O)c1ccc(C(=O)O)nc1 + O: -87.8; -86.0
O=Cc1ccc(C2CC2)cn1 + ClCl = O=Cc1ccc(C2CC2Cl)cn1 + Cl: -26.4; -26.0
O=Cc1ccc(CO)cn1 = O=Cc1ccc(C=O)nc1 + [H][H]: 15.6; 7.3
O=Cc1ccc(Cl)cn1 + CO = COC(O)c1ccc(Cl)cn1: -10.9; 1.8
O=Cc1ccc(Cl)nc1 + [H][H] = OCc1ccc(Cl)nc1: -14.9; -6.6
O=Cc1ccc(F)nc1 + O[N+](=O)[O-] = O=Cc1ccc(F)nc1[N+](=O)[O-] + O: -22.3; -21.2
O=Cc1ccc(S)nc1 + O[N+](=O)[O-] = O=Cc1cnc(S)cc1[N+](=O)[O-] + O: -21.7; -20.4
O=Cc1ccc([N+](=O)[O-])nc1 + OO = O=C(O)c1ccc([N+](=O)[O-])nc1 + O: -87.6; -86.2
O=[N+]([O-])c1ccc(-c2ccccc2)cn1 + O[N+](=O)[O-] = O=[N+]([O-])c1ccc(-c2ccccc2)c([N+](=O)[O-])n1 + O: -23.0; -21.7
O=[N+]([O-])c1ccc(-c2ccccc2)nc1 + ClCl = O=[N+]([O-])c1ccc(-c2ccccc2Cl)nc1 + Cl: -26.8; -26.0
O=[N+]([O-])c1ccc(C(F)(F)F)cn1 + ClCl = O=[N+]([O-])c1ncc(C(F)(F)F)cc1Cl + Cl: -22.5; -22.2
O=[N+]([O-])c1ccc(C2CC2)cn1 + ClCl = O=[N+]([O-])c1ccc(C2CC2Cl)cn1 + Cl: -25.9; -25.7